Bonds broken and formed (calculated, isolated molecules, 298.15 K, bond dissociation enthalpies in kJ/mol, ±2 kJ/mol)

N#Cc1ccc(C=O)cc1 + Cl -> O=CCl + N#Cc1ccccc1
Broken: C-C in N#Cc1ccc(C=O)cc1 410.1, Cl-H in Cl 431.1
Formed: C-Cl in O=CCl 347.1, C-H in N#Cc1ccccc1 473.4
ΔH = 841.2 - 820.5 = 20.7 kJ/mol